## Computed proton affinities (isolated molecules, 298.15 K, machine-learned potential, ±0.02 eV)

### CC(C)(C)c1cnccc1C#N

ion formed: atom, proton affinity (eV)
CC(C)(C)c1c[nH+]ccc1C#N: N, 9.423
CC(C)(C)c1cnccc1C#[NH+]: N, 8.234

### CS(=O)(=O)c1cc(C(F)(F)F)on1

CS(=O)(=O)c1cc(C(F)(F)F)o[nH+]1: N, 8.121
CS(=O)(=[OH+])c1cc(C(F)(F)F)on1: O, 7.903

### CC(=O)CSSCS(C)(=O)=O

CC(=[OH+])CSSCS(C)(=O)=O: O, 9.305
CC(=O)CSSCS(C)(=O)=[OH+]: O, 8.991
CC(=O)C[SH+]SCS(C)(=O)=O: S, 8.504
CC(=O)CS[SH+]CS(C)(=O)=O: S, 8.245